Heats of reaction, calculated (gas phase, 298.15 K, machine-learned potential, ±0.8 kcal/mol)

reaction: type | heat of reaction (kcal/mol) | ΔG (kcal/mol) | log10 K
ClCOc1cccc(Cc2ccccc2)c1 + O[N+](=O)[O-] = O=[N+]([O-])c1cc(Cc2ccccc2)cc(OCCl)c1 + O: nitration of the aromatic ring with nitric acid | -29.7 | -28.0 | 20.5
ClCOc1cccc(Cc2ccccc2)c1 + ClCl = ClCOc1cccc(Cc2ccc(Cl)cc2)c1 + Cl: chlorination of the aromatic ring | -29.4 | -28.6 | 21.0
C=C(c1cccs1)C1CC1 + ClCl = C=C(c1cccs1)C1CC1Cl + Cl: chlorination of a saturated carbon | -27.7 | -27.2 | 19.9
C=C(c1cccs1)C1CC1 + [H][H] = CC(c1cccs1)C1CC1: hydrogenation of the C=C bond | -26.5 | -18.1 | 13.3